**Calculated reaction energies (gas phase, 298.15 K, ±0.03 eV)**

reaction: type | reaction enthalpy (eV) | ΔG (eV)
CC(=O)OCCCCCC1CC1 + ClCl (chlorine) -> CC(=O)OCCCCC(Cl)C1CC1 + Cl (hydrogen chloride): chlorination of a saturated carbon | -1.391 | -1.353
CC(C=O)c1ccc([N+](=O)[O-])cc1 + OO (hydrogen peroxide) -> CC(C(=O)O)c1ccc([N+](=O)[O-])cc1 + O (water): oxidation of the C(=O)-H group with hydrogen peroxide | -3.824 | -3.752